Distorted molecules, calculated positions (Å), displacements from the relaxed shape (Å), forces (kJ/mol/Å, ±0.9) and work on the way back, half of force times distance (kJ/mol). Atoms in the order of the SMILES, hydrogens last

# C#C/C=C/[C@@H](OC=C)C(C)(C)C

atom x y z dx dy dz Fx Fy Fz work
C1 -2.330 -3.912 1.050 -0.011 0.021 0.005 -3.0 -8.0 -11.2 0.1
C2 -1.942 -2.789 0.846 -0.012 0.016 -0.019 -0.3 -14.1 22.8 0.3
C3 -1.491 -1.458 0.698 0.000 0.002 0.013 9.5 75.4 -36.4 0.2
C4 -0.562 -1.110 -0.211 0.000 0.002 0.000 -3.9 -152.0 -45.0 0.2
C5 -0.072 0.263 -0.424 -0.002 -0.028 -0.014 13.0 113.6 -44.7 1.3
O6 -0.869 1.215 0.256 0.010 -0.020 -0.025 -42.5 43.8 63.4 1.4
C7 -2.059 1.616 -0.299 -0.022 -0.006 0.012 212.5 -63.5 41.0 1.9
C8 -2.560 1.166 -1.410 0.044 0.027 0.007 -177.8 -32.3 -163.5 4.9
C9 1.374 0.502 0.028 -0.010 -0.003 -0.033 22.4 -4.8 240.8 4.1
C10 2.304 -0.464 -0.590 0.009 0.022 0.074 -17.8 -184.1 -357.0 15.3
C11 1.483 0.264 1.563 -0.014 -0.040 -0.006 52.4 260.6 -25.7 5.5
C12 1.813 1.929 -0.274 0.008 0.003 0.032 -10.6 -118.5 -200.4 3.4
H13 -2.667 -4.907 1.166 -0.007 0.020 -0.032 -6.6 -16.6 6.0 0.2
H14 -1.976 -0.684 1.296 -0.026 0.018 -0.010 22.2 -26.8 -9.3 0.5
H15 -0.135 -1.915 -0.859 -0.017 -0.040 -0.020 -33.0 78.2 61.6 1.9
H16 -0.088 0.557 -1.483 0.012 0.031 -0.001 -6.7 -41.4 -13.2 0.7
H17 -2.466 2.414 0.235 0.022 -0.012 -0.019 -57.7 94.6 86.5 2.0
H18 -2.166 0.356 -1.984 0.038 0.042 -0.001 26.4 -26.8 -9.7 0.1
H19 -3.509 1.573 -1.765 0.017 -0.014 -0.017 37.4 -3.8 16.5 -0.2
H20 3.356 -0.242 -0.432 0.020 0.014 0.004 -6.5 1.7 24.3 0.0
H21 2.090 -1.540 -0.354 -0.016 -0.027 0.000 29.3 97.1 20.9 1.5
H22 2.145 -0.448 -1.760 -0.025 -0.027 -0.014 44.5 8.8 182.2 2.0
H23 2.498 0.483 1.926 -0.028 0.005 0.040 -5.6 -19.3 -36.6 0.7
H24 1.223 -0.684 1.891 0.003 0.026 0.036 -52.3 -188.8 29.6 2.0
H25 0.867 0.983 2.103 0.015 -0.018 0.001 -22.5 -3.2 -6.1 0.1
H26 1.181 2.607 0.224 -0.002 -0.055 0.024 -56.3 97.3 46.2 2.1
H27 1.740 2.051 -1.386 0.014 -0.040 -0.003 -6.8 25.3 78.5 0.7
H28 2.849 2.077 -0.036 0.007 -0.017 -0.020 40.8 7.4 38.2 0.3

Sum of the work: 53.2 kJ/mol. Energy above the relaxed shape: 53.7 kJ/mol

# NC(=O)[C@@H]1C=CCC[C@H]1N

atom x y z dx dy dz Fx Fy Fz work
N1 2.032 1.773 -0.892 -0.013 0.036 0.006 -17.7 -340.2 -199.8 6.6
C2 1.848 0.390 -1.158 0.008 -0.030 -0.029 -211.6 381.2 400.2 12.4
O3 2.400 -0.173 -2.007 -0.016 0.020 0.002 211.7 -211.8 -329.8 4.1
C4 0.843 -0.310 -0.195 0.003 -0.032 -0.003 -31.7 134.1 19.2 2.2
C5 0.223 -1.442 -0.912 -0.018 0.013 0.002 -24.7 -191.4 -122.3 1.1
C6 -1.070 -1.856 -0.850 -0.032 -0.036 -0.034 197.2 189.4 135.3 8.9
C7 -2.025 -1.152 0.066 0.005 -0.031 0.003 36.2 138.6 -118.8 2.2
C8 -1.318 -0.223 1.060 0.003 0.005 -0.012 42.8 -100.9 50.5 0.5
C9 -0.226 0.624 0.426 0.014 0.000 0.011 -34.5 50.0 -114.7 0.9
N10 0.373 1.621 1.335 0.008 0.032 -0.008 48.6 -118.9 33.3 1.8
H11 1.697 2.149 -0.073 0.040 -0.007 -0.009 -79.5 96.7 196.1 2.8
H12 2.727 2.193 -1.437 -0.036 0.004 -0.003 89.4 68.4 -54.3 1.4
H13 1.447 -0.662 0.639 -0.011 -0.005 0.005 25.9 -26.7 14.9 0.0
H14 0.938 -1.980 -1.586 0.022 0.007 -0.017 -79.8 47.8 61.9 1.2
H15 -1.389 -2.678 -1.409 0.000 -0.020 -0.003 -43.6 -100.4 -78.3 -1.1
H16 -2.703 -0.560 -0.572 0.007 -0.035 -0.019 4.4 -7.1 23.9 0.1
H17 -2.634 -1.841 0.570 0.019 0.011 -0.010 -82.2 -96.0 79.5 1.7
H18 -2.032 0.421 1.566 0.004 -0.004 -0.010 -13.6 5.3 5.4 0.1
H19 -0.848 -0.880 1.836 0.001 -0.032 -0.005 -24.8 53.2 -36.6 0.8
H20 -0.704 1.214 -0.407 -0.010 0.011 -0.012 45.6 -47.9 58.7 0.8
H21 0.772 1.107 2.136 -0.001 0.017 0.010 -17.2 37.3 -44.1 -0.1
H22 -0.363 2.176 1.722 -0.010 -0.011 -0.008 -40.8 39.5 19.5 0.1

Sum of the work: 48.6 kJ/mol. Energy above the relaxed shape: 48.4 kJ/mol